Conformers (calculated, gas phase, atoms numbered as in the SMILES, hydrogens last, ±0.1 kcal/mol):

C=C(/C=C\c1ccco1)SC

conformer	shape	ΔE (kcal/mol)
1	C1-C2-C3-C4 75°; C3-C4-C5-C6 -1°; C1-C2-S10-C11 -138°	0.00
2	C1-C2-C3-C4 70°; C3-C4-C5-C6 -1°; C1-C2-S10-C11 -137°	0.03
3	C1-C2-C3-C4 -69°; C3-C4-C5-C6 174°; C1-C2-S10-C11 133°	0.57
4	C1-C2-C3-C4 115°; C3-C4-C5-C6 168°; C1-C2-S10-C11 136°	2.55

C=C(/C=C/c1ccco1)c1ccc(Cl)cc1

conformer	shape	ΔE (kcal/mol)
1	C1-C2-C3-C4 179°; C3-C4-C5-C6 -180°; C1-C2-C10-C11 -89°	0.00
2	C1-C2-C3-C4 -37°; C3-C4-C5-C6 177°; C1-C2-C10-C11 -33°	1.06
3	C1-C2-C3-C4 -180°; C3-C4-C5-C6 0°; C1-C2-C10-C11 -91°	1.39
4	C1-C2-C3-C4 -36°; C3-C4-C5-C6 -10°; C1-C2-C10-C11 -34°	2.32
5	C1-C2-C3-C4 -27°; C3-C4-C5-C6 177°; C1-C2-C10-C11 -136°	2.40

C=C(/C=C\c1ccco1)c1ccc(F)cc1

conformer	shape	ΔE (kcal/mol)
1	C1-C2-C3-C4 151°; C3-C4-C5-C6 -21°; C1-C2-C10-C11 -41°	0.00
2	C1-C2-C3-C4 149°; C3-C4-C5-C6 -24°; C1-C2-C10-C11 140°	0.00
3	C1-C2-C3-C4 -59°; C3-C4-C5-C6 -3°; C1-C2-C10-C11 -31°	0.56
4	C1-C2-C3-C4 58°; C3-C4-C5-C6 -174°; C1-C2-C10-C11 -149°	1.10

C=C(/C=C/c1ccco1)c1ccco1

conformer	shape	ΔE (kcal/mol)
1	C1-C2-C3-C4 161°; C3-C4-C5-C6 178°; C1-C2-C10-C11 152°	0.00
2	C1-C2-C3-C4 -36°; C3-C4-C5-C6 178°; C1-C2-C10-C11 173°	0.34
3	C1-C2-C3-C4 163°; C3-C4-C5-C6 -5°; C1-C2-C10-C11 151°	1.31
4	C1-C2-C3-C4 -36°; C3-C4-C5-C6 -11°; C1-C2-C10-C11 172°	1.67
5	C1-C2-C3-C4 -32°; C3-C4-C5-C6 178°; C1-C2-C10-C11 -19°	1.92

C=C(/C=C\c1ccco1)c1cccs1

conformer	shape	ΔE (kcal/mol)
1	C1-C2-C3-C4 -131°; C3-C4-C5-C6 14°; C1-C2-C10-C11 -157°	0.00
2	C1-C2-C3-C4 -66°; C3-C4-C5-C6 -5°; C1-C2-C10-C11 166°	0.23
3	C1-C2-C3-C4 144°; C3-C4-C5-C6 164°; C1-C2-C10-C11 -33°	0.93
4	C1-C2-C3-C4 71°; C3-C4-C5-C6 7°; C1-C2-C10-C11 21°	1.14
5	C1-C2-C3-C4 -54°; C3-C4-C5-C6 176°; C1-C2-C10-C11 -24°	1.57

C=C(/C=C\c1cccs1)C1CCC1

conformer	shape	ΔE (kcal/mol)
1	C1-C2-C3-C4 70°; C3-C4-C5-C6 174°; C1-C2-C10-C11 -130°	0.00
2	C1-C2-C3-C4 -155°; C3-C4-C5-C6 -121°; C1-C2-C10-C11 -117°	0.13
3	C1-C2-C3-C4 -55°; C3-C4-C5-C6 -12°; C1-C2-C10-C11 10°	0.23
4	C1-C2-C3-C4 142°; C3-C4-C5-C6 -33°; C1-C2-C10-C11 -45°	0.39